Relaxed molecules: calculated positions (Å); atoms in the order of the SMILES, hydrogens last

CP(C)[C@H]1C=C(c2ccco2)C1

C1: at (-0.03, -1.73, 1.98)
P2: at (-0.49, -0.14, 2.79)
C3: at (1.12, 0.27, 3.57)
C4: at (-0.41, 1.01, 1.35)
C5: at (0.65, 0.83, 0.29)
C6: at (-0.23, 0.57, -0.69)
C7: at (-0.14, 0.25, -2.08)
C8: at (-1.09, 0.01, -3.03)
C9: at (-0.39, -0.25, -4.25)
C10: at (0.93, -0.15, -3.95)
O11: at (1.10, 0.16, -2.64)
C12: at (-1.44, 0.73, 0.20)
H13: at (0.05, -2.49, 2.75)
H14: at (0.91, -1.66, 1.44)
H15: at (-0.82, -2.04, 1.29)
H16: at (1.08, 1.27, 3.98)
H17: at (1.94, 0.21, 2.85)
H18: at (1.31, -0.43, 4.38)
H19: at (-0.49, 2.03, 1.75)
H20: at (1.73, 0.89, 0.31)
H21: at (-2.16, 0.01, -2.87)
H22: at (-0.81, -0.49, -5.21)
H23: at (1.82, -0.26, -4.53)
H24: at (-2.10, 1.56, -0.03)
H25: at (-2.05, -0.17, 0.34)

Bonds of each atom but hydrogen, with their lengths:
C1: P2 1.84, H13 1.08, H14 1.09, H15 1.09
P2: C1 1.84, C3 1.84, C4 1.84
C3: P2 1.84, H16 1.08, H17 1.09, H18 1.09
C4: P2 1.84, C5 1.51, C12 1.57, H19 1.10
C5: C4 1.51, C6 1.34, H20 1.08
C6: C5 1.34, C7 1.43, C12 1.51
C7: C6 1.43, C8 1.36, O11 1.36
C8: C7 1.36, C9 1.43, H21 1.08
C9: C8 1.43, C10 1.36, H22 1.07
C10: C9 1.36, O11 1.36, H23 1.07
O11: C7 1.36, C10 1.36
C12: C4 1.57, C6 1.51, H24 1.09, H25 1.10

Double bond: C5=C6
Aromatic bonds: C7:C8, C7:O11, C8:C9, C9:C10, C10:O11

Angles: C1–P2–C3 99°, C1–P2–C4 101°, C3–P2–C4 99°, P2–C4–C5 120°, P2–C4–C12 116°, C5–C4–C12 86°, C4–C5–C6 94°, C5–C6–C7 135°, C5–C6–C12 94°, C7–C6–C12 130°, C6–C7–C8 132°, C6–C7–O11 118°, C8–C7–O11 110°, C7–C8–C9 107°, C8–C9–C10 106°, C9–C10–O11 111°, C7–O11–C10 107°, C4–C12–C6 86°

CN(C)[C@@H]1C=C[C@@H](Oc2ccccc2)C=C1

C1: at (-3.57, -0.40, 0.52)
N2: at (-3.33, 0.98, 0.93)
C3: at (-4.06, 1.27, 2.16)
C4: at (-1.90, 1.30, 1.04)
C5: at (-1.29, 1.34, -0.32)
C6: at (-0.25, 0.61, -0.70)
C7: at (0.44, -0.36, 0.21)
O8: at (1.84, -0.07, 0.31)
C9: at (2.66, -0.46, -0.71)
C10: at (2.25, -1.12, -1.87)
C11: at (3.20, -1.47, -2.83)
C12: at (4.54, -1.18, -2.65)
C13: at (4.94, -0.52, -1.49)
C14: at (4.01, -0.16, -0.53)
C15: at (-0.09, -0.33, 1.61)
C16: at (-1.13, 0.41, 1.98)
H17: at (-3.04, -0.60, -0.41)
H18: at (-4.64, -0.53, 0.33)
H19: at (-3.26, -1.13, 1.27)
H20: at (-3.87, 2.30, 2.46)
H21: at (-3.80, 0.61, 2.99)
H22: at (-5.13, 1.16, 1.97)
H23: at (-1.87, 2.32, 1.45)
H24: at (-1.77, 2.01, -1.03)
H25: at (0.15, 0.70, -1.70)
H26: at (0.34, -1.38, -0.18)
H27: at (1.21, -1.35, -2.04)
H28: at (2.87, -1.98, -3.73)
H29: at (5.26, -1.46, -3.40)
H30: at (5.98, -0.28, -1.34)
H31: at (4.31, 0.35, 0.38)
H32: at (0.44, -0.95, 2.32)
H33: at (-1.46, 0.38, 3.01)

Bonds of each atom but hydrogen, with their lengths:
C1: N2 1.46, H17 1.09, H18 1.09, H19 1.09
N2: C1 1.46, C3 1.46, C4 1.47
C3: N2 1.46, H20 1.09, H21 1.09, H22 1.09
C4: N2 1.47, C5 1.49, C16 1.51, H23 1.10
C5: C4 1.49, C6 1.33, H24 1.09
C6: C5 1.33, C7 1.50, H25 1.08
C7: C6 1.50, O8 1.43, C15 1.50, H26 1.10
O8: C7 1.43, C9 1.37
C9: O8 1.37, C10 1.40, C14 1.39
C10: C9 1.40, C11 1.40, H27 1.08
C11: C10 1.40, C12 1.38, H28 1.09
C12: C11 1.38, C13 1.39, H29 1.08
C13: C12 1.39, C14 1.38, H30 1.08
C14: C9 1.39, C13 1.38, H31 1.09
C15: C7 1.50, C16 1.33, H32 1.08
C16: C4 1.51, C15 1.33, H33 1.08

Double bonds: C5=C6, C15=C16
Aromatic bonds: C9:C10, C9:C14, C10:C11, C11:C12, C12:C13, C13:C14

Angles: C1–N2–C3 110°, C1–N2–C4 113°, C3–N2–C4 112°, N2–C4–C5 110°, N2–C4–C16 115°, C5–C4–C16 112°, C4–C5–C6 125°, C5–C6–C7 123°, C6–C7–O8 111°, C6–C7–C15 113°, O8–C7–C15 106°, C7–O8–C9 118°, O8–C9–C10 125°, O8–C9–C14 115°, C10–C9–C14 120°, C9–C10–C11 119°, C10–C11–C12 121°, C11–C12–C13 119°, C12–C13–C14 121°, C9–C14–C13 120°, C7–C15–C16 123°, C4–C16–C15 124°

CN(C)c1ccc(CC#N)cc1

C1: at (1.88, 2.44, -0.32)
N2: at (1.78, 1.22, 0.46)
C3: at (2.19, 1.33, 1.84)
C4: at (0.74, 0.35, 0.16)
C5: at (0.36, -0.66, 1.06)
C6: at (-0.66, -1.55, 0.74)
C7: at (-1.34, -1.46, -0.47)
C8: at (-2.42, -2.46, -0.82)
C9: at (-3.61, -1.83, -1.39)
N10: at (-4.54, -1.32, -1.85)
C11: at (-0.98, -0.45, -1.35)
C12: at (0.03, 0.44, -1.05)
H13: at (2.72, 3.02, 0.04)
H14: at (2.06, 2.21, -1.37)
H15: at (0.97, 3.05, -0.25)
H16: at (2.99, 2.06, 1.91)
H17: at (1.37, 1.64, 2.50)
H18: at (2.58, 0.38, 2.20)
H19: at (0.85, -0.76, 2.01)
H20: at (-0.93, -2.32, 1.45)
H21: at (-2.06, -3.19, -1.54)
H22: at (-2.73, -3.01, 0.08)
H23: at (-1.51, -0.34, -2.29)
H24: at (0.27, 1.22, -1.76)

Bonds of each atom but hydrogen, with their lengths:
C1: N2 1.45, H13 1.08, H14 1.09, H15 1.10
N2: C1 1.45, C3 1.44, C4 1.39
C3: N2 1.44, H16 1.09, H17 1.10, H18 1.09
C4: N2 1.39, C5 1.41, C12 1.41
C5: C4 1.41, C6 1.39, H19 1.07
C6: C5 1.39, C7 1.39, H20 1.08
C7: C6 1.39, C8 1.51, C11 1.39
C8: C7 1.51, C9 1.46, H21 1.09, H22 1.10
C9: C8 1.46, N10 1.16
N10: C9 1.16
C11: C7 1.39, C12 1.38, H23 1.08
C12: C4 1.41, C11 1.38, H24 1.08

Triple bond: C9#N10
Aromatic bonds: C4:C5, C4:C12, C5:C6, C6:C7, C7:C11, C11:C12

Angles: C1–N2–C3 115°, C1–N2–C4 118°, C3–N2–C4 118°, N2–C4–C5 121°, N2–C4–C12 122°, C5–C4–C12 117°, C4–C5–C6 121°, C5–C6–C7 121°, C6–C7–C8 120°, C6–C7–C11 118°, C8–C7–C11 121°, C7–C8–C9 113°, C8–C9–N10 179°, C7–C11–C12 121°, C4–C12–C11 121°

C=C/C=N\[C@H]1CO1

C1: at (0.22, 0.80, 2.59)
C2: at (-0.08, 0.35, 1.37)
C3: at (0.37, 1.10, 0.20)
N4: at (0.17, 0.88, -1.05)
C5: at (-0.56, -0.24, -1.51)
C6: at (0.12, -1.42, -2.01)
O7: at (-0.63, -1.47, -0.78)
H8: at (0.81, 1.70, 2.72)
H9: at (-0.11, 0.29, 3.48)
H10: at (-0.66, -0.55, 1.23)
H11: at (0.96, 1.99, 0.42)
H12: at (-1.50, 0.05, -1.97)
H13: at (-0.31, -1.99, -2.82)
H14: at (1.19, -1.48, -1.89)

Bonds of each atom but hydrogen, with their lengths:
C1: C2 1.33, H8 1.08, H9 1.08
C2: C1 1.33, C3 1.46, H10 1.08
C3: C2 1.46, N4 1.28, H11 1.09
N4: C3 1.28, C5 1.41
C5: N4 1.41, C6 1.45, O7 1.43, H12 1.09
C6: C5 1.45, O7 1.44, H13 1.08, H14 1.08
O7: C5 1.43, C6 1.44

Double bonds: C1=C2, C3=N4

Angles: C1–C2–C3 119°, C2–C3–N4 130°, C3–N4–C5 122°, N4–C5–C6 121°, N4–C5–O7 123°, C6–C5–O7 60°, C5–C6–O7 59°, C5–O7–C6 61°

CO[C@H]1C[C@H]1c1ccc(F)cc1

C1: at (1.39, 0.05, 2.21)
O2: at (1.66, 1.01, 1.20)
C3: at (0.59, 1.86, 1.01)
C4: at (0.45, 2.47, -0.33)
C5: at (-0.55, 1.42, 0.10)
C6: at (-0.59, 0.07, -0.50)
C7: at (0.51, -0.53, -1.11)
C8: at (0.43, -1.81, -1.64)
C9: at (-0.76, -2.50, -1.55)
F10: at (-0.85, -3.74, -2.06)
C11: at (-1.88, -1.94, -0.95)
C12: at (-1.78, -0.66, -0.43)
H13: at (1.20, 0.53, 3.16)
H14: at (0.53, -0.56, 1.94)
H15: at (2.27, -0.58, 2.29)
H16: at (0.32, 2.44, 1.89)
H17: at (1.18, 2.17, -1.06)
H18: at (0.12, 3.50, -0.41)
H19: at (-1.52, 1.80, 0.39)
H20: at (1.45, 0.00, -1.18)
H21: at (1.28, -2.28, -2.12)
H22: at (-2.80, -2.51, -0.90)
H23: at (-2.65, -0.21, 0.04)

Bonds of each atom but hydrogen, with their lengths:
C1: O2 1.42, H13 1.08, H14 1.09, H15 1.09
O2: C1 1.42, C3 1.38
C3: O2 1.38, C4 1.48, C5 1.52, H16 1.09
C4: C3 1.48, C5 1.51, H17 1.08, H18 1.08
C5: C3 1.52, C4 1.51, C6 1.48, H19 1.08
C6: C5 1.48, C7 1.39, C12 1.40
C7: C6 1.39, C8 1.39, H20 1.08
C8: C7 1.39, C9 1.38, H21 1.08
C9: C8 1.38, F10 1.34, C11 1.39
F10: C9 1.34
C11: C9 1.39, C12 1.39, H22 1.08
C12: C6 1.40, C11 1.39, H23 1.09

Aromatic bonds: C6:C7, C6:C12, C7:C8, C8:C9, C9:C11, C11:C12

Angles: C1–O2–C3 112°, O2–C3–C4 117°, O2–C3–C5 119°, C4–C3–C5 60°, C3–C4–C5 61°, C3–C5–C4 58°, C3–C5–C6 122°, C4–C5–C6 122°, C5–C6–C7 123°, C5–C6–C12 119°, C7–C6–C12 118°, C6–C7–C8 121°, C7–C8–C9 119°, C8–C9–F10 120°, C8–C9–C11 122°, F10–C9–C11 119°, C9–C11–C12 118°, C6–C12–C11 122°

CC(=O)OCC(=O)C[C@H](O)C(=O)O

C1: at (-1.51, 3.24, -1.97)
C2: at (-0.48, 2.18, -1.70)
O3: at (-0.10, 1.35, -2.49)
O4: at (-0.01, 2.27, -0.44)
C5: at (0.90, 1.24, -0.11)
C6: at (0.24, -0.11, -0.01)
O7: at (-0.97, -0.23, 0.02)
C8: at (1.16, -1.30, 0.08)
C9: at (0.56, -2.40, 0.94)
O10: at (-0.63, -2.95, 0.41)
C11: at (0.34, -1.88, 2.36)
O12: at (1.06, -1.07, 2.88)
O13: at (-0.70, -2.43, 2.99)
H14: at (-1.10, 4.22, -1.73)
H15: at (-1.82, 3.19, -3.00)
H16: at (-2.36, 3.07, -1.31)
H17: at (1.31, 1.48, 0.88)
H18: at (1.72, 1.19, -0.83)
H19: at (2.13, -1.00, 0.48)
H20: at (1.31, -1.67, -0.94)
H21: at (1.27, -3.22, 1.02)
H22: at (-1.16, -2.19, 0.12)
H23: at (-1.16, -2.98, 2.34)

Bonds of each atom but hydrogen, with their lengths:
C1: C2 1.50, H14 1.09, H15 1.08, H16 1.09
C2: C1 1.50, O3 1.21, O4 1.35
O3: C2 1.21
O4: C2 1.35, C5 1.41
C5: O4 1.41, C6 1.51, H17 1.10, H18 1.09
C6: C5 1.51, O7 1.22, C8 1.51
O7: C6 1.22
C8: C6 1.51, C9 1.52, H19 1.09, H20 1.10
C9: C8 1.52, O10 1.41, C11 1.53, H21 1.09
O10: C9 1.41, H22 0.97
C11: C9 1.53, O12 1.20, O13 1.33
O12: C11 1.20
O13: C11 1.33, H23 0.97

Double bonds: C2=O3, C6=O7, C11=O12

Angles: C1–C2–O3 126°, C1–C2–O4 111°, O3–C2–O4 123°, C2–O4–C5 113°, O4–C5–C6 113°, C5–C6–O7 122°, C5–C6–C8 116°, O7–C6–C8 122°, C6–C8–C9 111°, C8–C9–O10 114°, C8–C9–C11 110°, O10–C9–C11 111°, C9–C11–O12 123°, C9–C11–O13 114°, O12–C11–O13 123°